Reaction enthalpies from bond strengths, computed (gas phase, 298.15 K, bond dissociation enthalpies in kJ/mol, machine-learned potential, ±1.8 kJ/mol)

Fc1nsc(Br)n1 + hydrogen ([H][H]) → hydrogen bromide (Br) + Fc1ncsn1: ΔH -70.9 kJ/mol
  broken: Br-C in Fc1nsc(Br)n1 334.3, H-H in hydrogen ([H][H]) 435.4
  formed: Br-H in hydrogen bromide (Br) 364.7, C-H in Fc1ncsn1 475.9